**Geometry and vibrations of C=C[C@@H]1C(=O)OC[C@H]1OC(C)=O, C8H10O4, computed (isolated molecules, Å, at the energy minimum)**

22
C=C[C@@H]1C(=O)OC[C@H]1OC(C)=O
C 0.2331 1.6741 2.8461
C -0.2893 1.4783 1.6376
C -0.3116 0.1703 0.8942
C 0.3640 -0.9435 1.6772
O -0.0768 -1.5750 2.5898
O 1.6195 -1.1380 1.1986
C 1.8923 -0.2247 0.1290
C 0.5400 0.2499 -0.3687
O 0.0988 -0.6949 -1.3526
C -0.9984 -0.3175 -2.0467
C -1.3853 -1.3604 -3.0480
O -1.5658 0.7267 -1.8566
H 0.6682 0.8676 3.4208
H 0.2148 2.6547 3.2984
H -0.7370 2.3054 1.0988
H -1.3382 -0.1068 0.6635
H 2.4765 0.6085 0.5171
H 2.4507 -0.7540 -0.6363
H 0.5647 1.2436 -0.8080
H -0.5396 -1.5847 -3.6935
H -2.2244 -1.0025 -3.6329
H -1.6561 -2.2771 -2.5279

Frequencies (harmonic, cm-1): 47, 50, 70, 81, 102, 149, 179, 225, 242, 321, 368, 444, 483, 533, 607, 611, 658, 696, 731, 782, 877, 894, 933, 956, 988, 1014, 1024, 1039, 1049, 1074, 1083, 1118, 1127, 1195, 1235, 1276, 1278, 1291, 1318, 1358, 1383, 1410, 1422, 1460, 1480, 1487, 1512, 1689, 1801, 1855, 3068, 3077, 3108, 3121, 3144, 3150, 3154, 3164, 3185, 3245
Zero-point energy: 457.1 kJ/mol
Entropy at 298.15 K (vibrations below 60 cm^-1 counted as 60): 456.7 J/(mol K)
Rotational constants (GHz): 1.605, 0.649, 0.574